**Vibrations of CC(C)c1ccc(C2CC2)c(S)c1, C12H16S, computed (isolated molecules, harmonic)**

Vibrational wavenumbers, cm⁻¹: 31, 61, 72, 144, 152, 169, 176, 228, 234, 252, 265, 299, 313, 389, 406, 449, 471, 518, 554, 624, 675, 701, 747, 802, 830, 834, 853, 896, 912, 919, 933, 942, 954, 972, 976, 1053, 1063, 1080, 1089, 1101, 1137, 1141, 1165, 1183, 1204, 1208, 1242, 1251, 1300, 1307, 1351, 1356, 1402, 1403, 1420, 1440, 1471, 1492, 1497, 1509, 1510, 1515, 1537, 1602, 1652, 2719, 3031, 3033, 3036, 3105, 3110, 3116, 3118, 3138, 3141, 3152, 3164, 3174, 3192, 3229, 3244
Zero-point energy: 646.8 kJ/mol
Entropy at 298.15 K (vibrations below 60 cm^-1 counted as 60): 482.2 J/(mol K)
Rotational constants (GHz): 1.236, 0.410, 0.337